Calculated positions (Å), a molecule relaxed and distorted. Atoms in the order of the SMILES, hydrogens last

# O=C(CB(O)O)C(=O)CB(O)O

7.836 eV higher:
atom,x (Å),y (Å),z (Å)
O1,-1.106,-1.361,-0.537
C2,-0.205,-0.685,-0.283
C3,1.210,-1.137,-0.840
B4,2.306,-1.671,0.263
O5,2.674,-0.879,1.110
O6,2.728,-3.037,0.319
C7,0.096,0.810,0.141
O8,1.118,1.263,0.508
C9,-1.282,1.263,1.016
B10,-2.196,1.722,-0.231
O11,-2.819,3.249,-0.460
O12,-2.919,0.824,-1.167
H13,1.728,-0.619,-1.468
H14,0.997,-2.035,-1.571
H15,2.501,0.079,0.979
H16,2.181,-3.554,-0.289
H17,-1.700,0.353,1.518
H18,-0.960,1.988,1.386
H19,-2.124,3.425,0.301
H20,-2.778,-0.330,-0.940

Relaxed:
atom,x (Å),y (Å),z (Å)
O1,-1.069,-1.298,-0.371
C2,-0.015,-0.692,-0.334
C3,1.263,-1.214,-0.892
B4,2.293,-1.685,0.249
O5,2.867,-0.800,1.089
O6,2.630,-2.991,0.408
C7,0.020,0.699,0.337
O8,1.076,1.300,0.382
C9,-1.260,1.223,0.890
B10,-2.296,1.680,-0.251
O11,-2.639,2.983,-0.421
O12,-2.871,0.784,-1.080
H13,1.753,-0.406,-1.440
H14,1.017,-2.024,-1.576
H15,2.574,0.101,0.914
H16,2.186,-3.579,-0.201
H17,-1.746,0.418,1.446
H18,-1.016,2.038,1.567
H19,-2.192,3.579,0.178
H20,-2.574,-0.113,-0.898